Computed forces (±0.9 kJ/mol/Å), one bond to hydrogen stretched or pressed. Atoms in the order of the SMILES, hydrogens last

molecule                    bond     relaxed length (Å)  length (Å)  force on H, away from its neighbour (kJ/mol/Å)  energy above the relaxed shape (kJ/mol)
COC(=O)CBC(F)F              B6–H15   1.188               1.425       -316.5                                          45.7
C=C[C@@H](CCl)O/C=C\[SiH3]  C1–H11   1.080               0.994       381.2                                           15.2
N#C/C=C/C=C\C=C/C1CCC1      C10–H20  1.090               1.003       353.4                                           14.1
N#CC/N=C\OC(F)(F)F          C5–H13   1.081               0.952       648.1                                           37.0